Computed bond lengths and angles (isolated molecules, atoms numbered as in the SMILES, hydrogens last):

NC[C@@H]1ON[C@H](C(F)F)[C@@H]1[C@H](O)C1CCC1

| bond | length (Å) |
| --- | --- |
| N1-C2 | 1.459 |
| C2-C3 | 1.517 |
| C3-O4 | 1.437 |
| O4-N5 | 1.425 |
| N5-C6 | 1.459 |
| C6-C7 | 1.521 |
| C7-F8 | 1.362 |
| C7-F9 | 1.356 |
| C6-C10 | 1.544 |
| C10-C11 | 1.536 |
| C11-O12 | 1.406 |
| C11-C13 | 1.517 |
| C13-C14 | 1.543 |
| C14-C15 | 1.545 |
| C15-C16 | 1.544 |
| C10-C3 | 1.557 |
| C16-C13 | 1.546 |

| angle | value (degrees) |
| --- | --- |
| N1-C2-C3 | 111.7 |
| C2-C3-O4 | 104.9 |
| C2-C3-C10 | 122.5 |
| O4-C3-C10 | 105.3 |
| C3-O4-N5 | 108.9 |
| O4-N5-C6 | 104.1 |
| N5-C6-C7 | 109.9 |
| N5-C6-C10 | 105.3 |
| C7-C6-C10 | 117.7 |
| C6-C7-F8 | 108.1 |
| C6-C7-F9 | 111.9 |
| F8-C7-F9 | 106.6 |
| C6-C10-C11 | 116.1 |
| C6-C10-C3 | 102.5 |

NC[C@@H]1S[C@@H]2OCN[C@@H]3CCC[C@@]32SC[C@H]1/C=N\O

| bond | length (Å) |
| --- | --- |
| N1-C2 | 1.451 |
| C2-C3 | 1.536 |
| C3-S4 | 1.826 |
| S4-C5 | 1.815 |
| C5-O6 | 1.406 |
| O6-C7 | 1.443 |
| C7-N8 | 1.435 |
| N8-C9 | 1.455 |
| C9-C10 | 1.531 |
| C10-C11 | 1.522 |
| C11-C12 | 1.526 |
| C12-C13 | 1.535 |
| C13-S14 | 1.823 |
| S14-C15 | 1.813 |
| C15-C16 | 1.531 |
| C16-C17 | 1.499 |
| C17=N18 | 1.276 |
| N18-O19 | 1.408 |
| C16-C3 | 1.537 |
| C13-C5 | 1.528 |
| C13-C9 | 1.581 |

| angle | value (degrees) |
| --- | --- |
| N1-C2-C3 | 116.8 |
| C2-C3-S4 | 108.8 |
| C2-C3-C16 | 112.3 |
| S4-C3-C16 | 113.4 |
| C3-S4-C5 | 98.2 |
| S4-C5-O6 | 107.0 |
| S4-C5-C13 | 115.3 |
| O6-C5-C13 | 108.5 |
| C5-O6-C7 | 111.5 |
| O6-C7-N8 | 114.3 |
| C7-N8-C9 | 114.2 |
| N8-C9-C10 | 113.0 |
| N8-C9-C13 | 113.2 |
| C10-C9-C13 | 105.4 |